Calculated positions (Å), a relaxed molecule. Atoms in the order of the SMILES, hydrogens last

O=CC[C@H](CCCO)[N+](=O)[O-]

22
O=CC[C@H](CCCO)[N+](=O)[O-]
O -1.499 -0.659 2.765
C -2.110 -0.469 1.743
C -1.465 -0.386 0.387
C 0.006 -0.723 0.415
C 0.691 -0.642 -0.948
C 0.669 0.735 -1.604
C 1.319 1.837 -0.794
O 0.440 2.184 0.273
N 0.204 -2.142 0.889
O -0.689 -2.949 0.685
O 1.282 -2.400 1.396
H -3.204 -0.324 1.759
H -1.577 0.646 0.045
H -2.011 -1.024 -0.308
H 0.523 -0.120 1.152
H 0.211 -1.363 -1.615
H 1.726 -0.962 -0.818
H 1.198 0.656 -2.555
H -0.352 1.041 -1.842
H 1.497 2.706 -1.432
H 2.283 1.498 -0.402
H 0.858 2.859 0.810